**Electron affinities of radicals (calculated, gas phase, 298.15 K, ±1.8 kJ/mol)**

| radical | anion | electron affinity (kJ/mol) |
| --- | --- | --- |
| CC([NH])C1CCC1 | CC([NH-])C1CCC1 | 87.5 |